# Reaction energies (computed, isolated molecules, 298.15 K, ±0.8 kcal/mol)

reaction	type	reaction enthalpy (kcal/mol)
COc1ccc(CO[SiH2]CF)cc1 + C (methane) = CO[SiH2]CF + COc1ccc(C)cc1	exchange of groups with methane	6.1
COc1ccc(CO[SiH2]CF)cc1 + ClCl (chlorine) = COc1ccc(CO[SiH2]C(F)Cl)cc1 + Cl (hydrogen chloride)	chlorination of a saturated carbon	-30.9